# Computed enthalpies of isomers (gas phase, 298.15 K)

## C7H10O3 (±1.9 kJ/mol)

| isomer | enthalpy above the lowest of these (kJ/mol) |
| --- | --- |
| CC#CCOCC(=O)OC | 165.1 |
| OCCOCc1ccco1 | 93.5 |
| C#CCCOCC(=O)OC | 172.2 |
| C#CCCOCOC(C)=O | 139.0 |
| CC(=O)[C@H]1C[C@@H](C=O)CO1 | 28.9 |
| O=C[C@H]1CCC[C@@H](C=O)O1 | 44.0 |
| C#CCOCOCC(C)=O | 229.6 |
| CC#CCOCOCC=O | 242.2 |
| COCOCc1ccco1 | 114.5 |
| C=C[C@H]1CO[C@H](C(=O)O)C1 | 0.0 |
| CC(=O)[C@H]1CO[C@@H](C=O)C1 | 31.7 |
| C=C[C@H]1C[C@H](C(=O)O)CO1 | 0.1 |

## C7H13BO4 (±0.9 kJ/mol)

| isomer | enthalpy above the lowest of these (kJ/mol) |
| --- | --- |
| COC(=O)[C@H]1CCC[C@H]1B(O)O | 19.4 |
| COC(=O)[C@H]1CCC[C@@H]1B(O)O | 0.0 |

## C11H12BrN3O4S (±1.3 kJ/mol)

| isomer | enthalpy above the lowest of these (kJ/mol) |
| --- | --- |
| N#C[C@H]1C[C@@](NO)(OCCC(=O)O)[C@@H](Br)c2csnc21 | 7.7 |
| N#C[C@H]1C[C@](NO)(OCCC(=O)O)[C@H](Br)c2csnc21 | 14.3 |
| N#C[C@H]1C[C@](NO)(OCCC(=O)O)[C@@H](Br)c2csnc21 | 7.6 |
| N#C[C@H]1C[C@@](NO)(OCCC(=O)O)[C@H](Br)c2csnc21 | 0.0 |

## C12H12ClNO (±1 kJ/mol)

| isomer | enthalpy above the lowest of these (kJ/mol) |
| --- | --- |
| C=CC[C@H]1NC(=O)[C@@H]1c1ccc(Cl)cc1 | 0.5 |
| C=CC[C@H]1NC(=O)[C@H]1c1ccc(Cl)cc1 | 0.0 |

## C10H12BrN3O3S (±1.2 kJ/mol)

| isomer | enthalpy above the lowest of these (kJ/mol) |
| --- | --- |
| C=Cc1cncc(S(=O)(=O)NCC)c1/C(Br)=N\O | 7.3 |
| C=Cc1cncc(S(=O)(=O)NCC)c1/C(Br)=N/O | 0.0 |

## C12H14O (±1 kJ/mol)

| isomer | enthalpy above the lowest of these (kJ/mol) |
| --- | --- |
| c1ccc2c(c1)CC[C@H]1OCC[C@H]21 | 18.4 |
| c1ccc2c(c1)CC[C@H]1OCC[C@@H]21 | 0.0 |

## C9H15N7O (±1.1 kJ/mol)

| isomer | enthalpy above the lowest of these (kJ/mol) |
| --- | --- |
| CN[C@H]1CCC[C@@]1(/N=N/c1nccnn1)NO | 4.2 |
| CN[C@H]1CCC[C@]1(/N=N/c1nccnn1)NO | 0.0 |

## C7H11NO4 (±0.9 kJ/mol)

| isomer | enthalpy above the lowest of these (kJ/mol) |
| --- | --- |
| COC(=O)[C@H]1CC[C@H]([N+](=O)[O-])C1 | 0.0 |
| COC(=O)[C@H]1CC[C@@H]([N+](=O)[O-])C1 | 2.1 |